# Proton affinities, computed (isolated molecules, 298.15 K, ±0.02 eV)

## NC(=O)C1CC(C2CC2)CO1

| ion formed | atom | proton affinity (eV) |
| --- | --- | --- |
| NC(=[OH+])C1CC(C2CC2)CO1 | O | 9.312 |

## CCCC(C=O)CCCl

| ion formed | atom | proton affinity (eV) |
| --- | --- | --- |
| CCCC(C=[OH+])CCCl | O | 8.510 |

## CC(C=O)C[SiH3]

| ion formed | atom | proton affinity (eV) |
| --- | --- | --- |
| CC(C=[OH+])C[SiH3] | O | 8.262 |

## C#CCC(N)C(=O)O

| ion formed | atom | proton affinity (eV) |
| --- | --- | --- |
| C#CCC([NH3+])C(=O)O | N | 9.406 |

## C=CCC(C=C)OC=C

| ion formed | atom | proton affinity (eV) |
| --- | --- | --- |
| C=CCC(C=C)[OH+]C=C | O | 8.551 |

## CO[SiH2]OC

| ion formed | atom | proton affinity (eV) |
| --- | --- | --- |
| CO[SiH2][OH+]C | O | 8.280 |

## C=Cc1ccc(C2CC2)nc1

| ion formed | atom | proton affinity (eV) |
| --- | --- | --- |
| C=Cc1ccc(C2CC2)[nH+]c1 | N | 9.928 |

## C#Cc1ccc2c(CN)c[nH]c2c1

| ion formed | atom | proton affinity (eV) |
| --- | --- | --- |
| C#Cc1ccc2c(C[NH3+])c[nH]c2c1 | N | 9.722 |

## CS(=O)(=O)C1CCN(N)C1

| ion formed | atom | proton affinity (eV) |
| --- | --- | --- |
| CS(=O)(=O)C1CC[NH+](N)C1 | N | 9.797 |
| CS(=O)(=O)C1CCN([NH3+])C1 | N | 9.684 |

## CCC(=O)NCC(C)C

| ion formed | atom | proton affinity (eV) |
| --- | --- | --- |
| CCC(=[OH+])NCC(C)C | O | 9.430 |